Reaction enthalpies from bond strengths (computed, gas phase, 298.15 K, bond dissociation enthalpies in kcal/mol, ±0.5 kcal/mol)

NC(=O)CC(O)CS + N → NO + NC(=O)CCCS
Broken: O-C in NC(=O)CC(O)CS 98.0, N-H in N 107.2
Formed: O-N in NO 63.6, C-H in NC(=O)CCCS 98.0
ΔH = 205.2 - 161.6 = 43.6 kcal/mol